Bond strengths, computed (isolated molecules, 298.15 K, ±2 kJ/mol)

CN(C)C=CC(Cl)C=O

bond: radicals formed, bond dissociation enthalpy (kJ/mol)
C-N: methyl radical ([CH3]) + C[N]C=CC(Cl)C=O, 290
C-N: C[N]C + [CH]=CC(Cl)C=O, 414
C-C: [CH]=CN(C)C + O=C[CH]Cl, 388
C-Cl: CN(C)C=C[CH]C=O + chlorine atom ([Cl]), 244
C-C: CN(C)C=C[CH]Cl + formyl radical ([CH]=O), 274
C-H: [CH2]N(C)C=CC(Cl)C=O + hydrogen atom ([H]), 383
C-H: CN(C)[C]=CC(Cl)C=O + hydrogen atom ([H]), 448
C-H: CN(C)C=[C]C(Cl)C=O + hydrogen atom ([H]), 466
C-H: CN(C)C=C[C](Cl)C=O + hydrogen atom ([H]), 300
C-H: CN(C)C=CC(Cl)[C]=O + hydrogen atom ([H]), 379

CN(C)C=CCC=O

C-N: methyl radical ([CH3]) + C[N]C=CCC=O, 280
C-N: C[N]C + [CH]=CCC=O, 402
C-C: [CH]=CN(C)C + [CH2]C=O, 396
C-C: [CH2]C=CN(C)C + formyl radical ([CH]=O), 282
C-H: [CH2]N(C)C=CCC=O + hydrogen atom ([H]), 384
C-H: CN(C)[C]=CCC=O + hydrogen atom ([H]), 443
C-H: CN(C)C=[C]CC=O + hydrogen atom ([H]), 462
C-H: CN(C)C=C[CH]C=O + hydrogen atom ([H]), 310
C-H: CN(C)C=CC[C]=O + hydrogen atom ([H]), 373

COC(=O)C(C=O)C=C[Si](C)(C)C

C-O: methyl radical ([CH3]) + C[Si](C)(C)C=CC(C=O)C([O])=O, 374
C-O: methoxy radical (C[O]) + C[Si](C)(C)C=CC([C]=O)C=O, 420
C-C: CO[C]=O + C[Si](C)(C)C=C[CH]C=O, 295
C-C: COC(=O)[CH]C=C[Si](C)(C)C + formyl radical ([CH]=O), 259
C-C: COC(=O)[CH]C=O + [CH]=C[Si](C)(C)C, 366
C-Si: [CH]=CC(C=O)C(=O)OC + C[Si](C)C, 430
C-Si: COC(=O)C(C=O)C=C[Si](C)C + methyl radical ([CH3]), 382
C-H: [CH2]OC(=O)C(C=O)C=C[Si](C)(C)C + hydrogen atom ([H]), 418
C-H: COC(=O)[C](C=O)C=C[Si](C)(C)C + hydrogen atom ([H]), 327
C-H: COC(=O)C([C]=O)C=C[Si](C)(C)C + hydrogen atom ([H]), 378
C-H: COC(=O)C([C]=C[Si](C)(C)C)C=O + hydrogen atom ([H]), 450
C-H: COC(=O)C(C=O)C=[C][Si](C)(C)C + hydrogen atom ([H]), 429
C-H: [CH2][Si](C)(C)C=CC(C=O)C(=O)OC + hydrogen atom ([H]), 424

COC(=O)C(C=O)C=Cc1ccc(C#N)cc1

C-O: methyl radical ([CH3]) + N#Cc1ccc(C=CC(C=O)C([O])=O)cc1, 375
C-O: methoxy radical (C[O]) + N#Cc1ccc(C=CC([C]=O)C=O)cc1, 423
C-C: CO[C]=O + N#Cc1ccc(C=C[CH]C=O)cc1, 279
C-C: COC(=O)[CH]C=Cc1ccc(C#N)cc1 + formyl radical ([CH]=O), 240
C-C: COC(=O)[CH]C=O + [CH]=Cc1ccc(C#N)cc1, 377
C-C: [CH]=CC(C=O)C(=O)OC + N#Cc1cc[c]cc1, 490
C-C: COC(=O)C(C=O)C=Cc1cc[c]cc1 + [C]#N, 560
C-H: [CH2]OC(=O)C(C=O)C=Cc1ccc(C#N)cc1 + hydrogen atom ([H]), 419
C-H: COC(=O)[C](C=O)C=Cc1ccc(C#N)cc1 + hydrogen atom ([H]), 306
C-H: COC(=O)C([C]=O)C=Cc1ccc(C#N)cc1 + hydrogen atom ([H]), 378
C-H: COC(=O)C([C]=Cc1ccc(C#N)cc1)C=O + hydrogen atom ([H]), 458
C-H: COC(=O)C(C=O)C=[C]c1ccc(C#N)cc1 + hydrogen atom ([H]), 434
C-H: COC(=O)C(C=O)C=Cc1[c]cc(C#N)cc1 + hydrogen atom ([H]), 475
C-H: COC(=O)C(C=O)C=Cc1c[c]c(C#N)cc1 + hydrogen atom ([H]), 479